# Calculated conformers of CC(=O)C/C(C)=C/OC(F)(F)F (gas phase, atoms numbered as in the SMILES, hydrogens last, machine-learned potential, ±0.4 kJ/mol)

| conformer | shape | energy above the lowest (kJ/mol) |
| --- | --- | --- |
| 1 | C1-C2-C4-C5 -83°; C2-C4-C5-C6 -69°; C5-C7-O8-C9 150°; C7-O8-C9-F10 -180° | 0.0 |
| 2 | C1-C2-C4-C5 68°; C2-C4-C5-C6 63°; C5-C7-O8-C9 161°; C7-O8-C9-F10 -60° | 0.1 |
| 3 | C1-C2-C4-C5 169°; C2-C4-C5-C6 -67°; C5-C7-O8-C9 180°; C7-O8-C9-F10 59° | 0.6 |
| 4 | C1-C2-C4-C5 -170°; C2-C4-C5-C6 67°; C5-C7-O8-C9 -170°; C7-O8-C9-F10 59° | 0.7 |
| 5 | C1-C2-C4-C5 171°; C2-C4-C5-C6 -67°; C5-C7-O8-C9 154°; C7-O8-C9-F10 -59° | 1.0 |